## Isomers (computed, gas phase, 298.15 K)

### C14H20O (±0.2 kcal/mol)

isomer	relative enthalpy (kcal/mol)
C[C@@H]1CCC[C@@H](Oc2ccccc2)CC1	0.0
C[C@@H]1CCC[C@H](Oc2ccccc2)CC1	0.0

### C17H18FN3O3 (±1 kcal/mol)

isomer	relative enthalpy (kcal/mol)
C=C[C@@](O/C=N\c1ccccc1)(c1cnon1)[C@@H]1C[C@H](OC)[C@H]1F	49.5
OCc1ccnc(Cc2coc(C#C[C@@H]3N[C@H](CO)C[C@H]3F)c2)n1	0.0

### C5H8ClNOS (±0.19 kcal/mol)

isomer	relative enthalpy (kcal/mol)
O[C@@H]1CSC[C@@H]2N[C@]12Cl	0.0
O[C@@H]1CSC[C@@H]2N[C@@]12Cl	28.2
O[C@@H]1CSC[C@H]2N[C@]12Cl	30.1
O[C@@H]1CSC[C@H]2N[C@@]12Cl	1.9